## Electron affinities of radicals (calculated, isolated molecules, 298.15 K, ±3 kJ/mol)

radical	anion	electron affinity (kJ/mol)
CP(C)c1ncccc1[N]c1cc2ccccc2nn1	CP(C)c1ncccc1[N-]c1cc2ccccc2nn1	265